Distorted molecules: calculated positions (Å) and forces (meV/Å, ±9); atoms in the order of the SMILES, hydrogens last

C=C[C@H](CC(=O)O)OC(=O)CCO

Energy above the relaxed shape: 6478 meV

atom x y z Fx Fy Fz
C1 -3.229 -0.690 0.974 6053 -2294 8448
C2 -2.204 -0.199 0.420 4701 -1021 3183
C3 -0.727 -0.202 1.078 -3486 4197 -8472
C4 -0.461 1.252 1.282 4777 -1012 151
C5 -0.461 2.181 0.087 -474 908 -1856
O6 -0.294 1.871 -1.123 -430 1492 4071
O7 -0.709 3.558 0.533 1438 -1625 -5296
O8 0.117 -0.703 0.013 326 -271 -87
C9 1.367 -1.060 0.386 802 -1157 324
O10 1.751 -0.951 1.529 -207 305 -112
C11 2.241 -1.734 -0.728 -4512 1885 613
C12 1.842 -0.999 -2.099 -1661 -24661 282
O13 1.905 0.120 -2.135 443 21274 -479
H14 -4.121 -0.825 0.720 -7156 -793 -2386
H15 -2.863 -1.153 2.076 -1857 1059 -2562
H16 -2.250 0.057 -0.503 105 2282 -5978
H17 -0.763 -0.858 1.768 293 -3736 5608
H18 -0.988 1.585 2.094 -1524 1283 1685
H19 0.642 1.176 1.678 -1537 930 -726
H20 -0.552 4.049 -0.439 -704 -1543 3735
H21 2.081 -2.798 -0.567 43 -69 -690
H22 3.176 -1.440 -0.487 3212 562 833
H23 0.789 -1.559 -2.320 1824 1322 -114
H24 2.591 -1.499 -2.743 -354 -37 -564
H25 1.071 0.555 -1.962 -116 722 387

Bond to hydrogen, length, relaxed length, force on H away from its neighbour:
C1–H14 0.937 1.079 7571
C1–H15 1.250 1.081 -3194
C2–H16 0.959 1.084 6358
C3–H17 0.953 1.089 6623
C4–H18 1.024 1.089 2538
C4–H19 1.174 1.090 -1749
O7–H20 1.100 0.966 -4089
C11–H21 1.088 1.093 -41
C11–H22 1.009 1.088 3338
C12–H23 1.213 1.091 -2173
C12–H24 1.107 1.089 105
O13–H25 0.956 0.964 500

CS[C@H]1C[C@@H]1CF

Energy above the relaxed shape: 1170 meV

atom x y z Fx Fy Fz
C1 -0.926 1.751 -1.550 -783 3884 1860
S2 -1.727 0.288 -1.137 -1413 -1528 290
C3 -0.875 -0.269 0.326 -139 5672 -2783
C4 -0.640 -1.583 0.456 1391 -6347 3949
C5 0.531 -0.814 0.059 955 1917 2923
C6 1.621 -0.401 1.056 -1807 -1472 509
F7 2.111 0.846 0.821 420 502 -501
H8 0.101 1.661 -1.723 1571 -400 -427
H9 -1.007 2.595 -0.693 0 -1864 -1774
H10 -1.420 2.187 -2.430 146 -282 237
H11 -0.931 0.390 1.154 -239 304 746
H12 -0.885 -2.325 -0.214 -1096 -1056 -1614
H13 -0.614 -2.048 1.464 -151 542 -533
H14 0.846 -0.957 -0.902 568 -14 -2361
H15 2.399 -1.160 1.037 454 317 -42
H16 1.198 -0.375 2.082 122 -174 -480

Bond to hydrogen, length, relaxed length, force on H away from its neighbour:
C1–H8 1.045 1.088 1649
C1–H9 1.206 1.087 -2566
C1–H10 1.099 1.088 -367
C3–H11 1.060 1.083 785
C4–H12 1.029 1.080 2073
C4–H13 1.110 1.080 -714
C5–H14 1.021 1.081 2399
C6–H15 1.087 1.089 104
C6–H16 1.110 1.091 -494

C/N=C(/CB(O)O)C(F)(F)F

Energy above the relaxed shape: 2882 meV

atom x y z Fx Fy Fz
C1 -1.673 -1.888 0.421 -760 6731 -1549
N2 -0.490 -0.934 0.518 -349 1421 -2823
C3 -0.360 0.029 -0.379 2750 -1768 3699
C4 0.978 0.846 -0.235 -6161 3407 -4341
B5 1.766 0.765 0.944 7274 497 4286
O6 2.962 1.610 0.918 -241 -1787 2679
O7 1.751 -0.102 2.010 -3303 -764 -2621
C8 -1.246 0.244 -1.542 1232 4645 -569
F9 -1.181 -0.686 -2.420 -1403 -2267 -668
F10 -2.426 0.705 -1.126 -972 -1651 -167
F11 -0.813 1.338 -2.272 481 -181 504
H12 -2.213 -1.724 -0.573 578 -835 1533
H13 -2.210 -1.375 1.230 -728 -1452 -8
H14 -1.231 -2.761 0.567 913 -4081 837
H15 1.383 0.836 -1.237 890 -154 64
H16 0.725 2.078 -0.196 183 -2944 -172
H17 3.520 1.331 1.762 -1838 952 -2753
H18 0.942 -0.629 1.578 1452 230 2067

Bond to hydrogen, length, relaxed length, force on H away from its neighbour:
C1–H12 1.143 1.086 -1726
C1–H13 1.098 1.089 -328
C1–H14 0.989 1.088 4132
C4–H15 1.081 1.093 276
C4–H16 1.258 1.095 -2925
O6–H17 1.050 0.959 -3444
O7–H18 1.058 0.975 -2069